Car of single atoms of H, O and Si, Si5H10O11, calculated

Start (Å):
H -4.16 0.03 0.02
Si -3.01 0.01 0.01
O -1.75 -0.03 -0.09
H -0.42 -0.12 -0.06
Si 0.86 0.05 0.04
O 2.04 0.01 0.05
O 3.16 -0.11 -0.10
H 4.30 0.29 0.04
O 4.33 1.57 -0.07
H 3.15 1.64 -0.09
H 2.04 1.88 0.03
H 1.61 3.03 0.03
H 0.53 3.45 -0.04
Si -0.75 3.50 0.01
O -1.82 3.17 -0.05
H -2.44 2.10 -0.01
O -3.44 1.75 0.10
Si -4.15 1.38 -0.00
Si -1.40 -1.31 -0.05
O -3.75 -1.23 0.04
O -3.16 -2.34 0.07
O -1.98 -2.37 -0.03
O 3.69 -1.27 0.06
H 1.42 -1.29 0.00
O 1.89 -2.19 -0.17
H 3.08 -2.34 0.04

Relaxed: Si5H6O8, H2O (water), O2 and H2 (hydrogen)
Energy released: 151.7 eV, ±2%

Heated to 2200 K, 1.5 ps at each temperature: Si5H4O7, 2 H2O (water), O2 (oxygen) and H2

* * *

House of single atoms of H, Na and O, Na5H5O6

Start (Å):
O (-4.02, 0.04, -0.01); H (-2.26, 0.08, -0.10); Na (-0.25, 0.06, 0.05); O (1.64, 0.06, 0.05); H (3.43, 0.03, 0.01); Na (3.99, 1.28, 0.03); O (3.96, 3.27, -0.02); H (4.02, 5.15, -0.05); Na (2.80, 6.58, -0.06); O (1.52, 7.90, -0.04); H (0.14, 9.26, 0.01); Na (-1.34, 8.06, -0.05); O (-2.46, 6.81, -0.12); H (-3.83, 5.53, 0.04); Na (-4.00, 3.77, -0.05); O (-4.07, 1.80, 0.04)

Relaxed: Na5H5O6
Energy released: 2945 kJ/mol, ±2%

* * *

Stick-man of single atoms of C, C19

Start (Å):
C 1.46 -0.01 -0.04
C 0.75 1.25 0.08
C -0.79 1.33 -0.01
C -1.44 0.01 -0.10
C -0.76 -1.40 0.05
C 0.80 -1.22 0.07
C -0.01 -3.17 0.03
C -0.01 -4.54 0.01
C -0.02 -6.19 -0.06
C -3.55 -1.40 0.03
C -2.24 -2.05 0.15
C 2.09 -2.59 0.00
C 3.74 -2.06 -0.02
C -2.65 -10.28 -0.02
C -1.88 -9.07 -0.01
C -1.18 -7.85 0.06
C 1.06 -7.93 0.11
C 1.81 -9.16 -0.04
C 2.53 -10.30 0.11

Relaxed: C19
Energy released: 25.4 eV, ±2%

Relaxed positions (Å):
C (1.26, -0.15, 0.06); C (0.49, 0.86, 0.06); C (-0.85, 0.92, 0.05); C (-1.37, -0.35, 0.04); C (-0.59, -1.46, 0.04); C (0.80, -1.48, 0.05); C (1.11, -4.02, 0.03); C (0.74, -5.18, 0.02); C (0.30, -6.49, 0.00); C (-3.07, -2.48, 0.01); C (-2.05, -1.64, 0.02); C (1.62, -2.69, 0.05); C (2.91, -2.98, 0.06); C (-3.30, -7.93, -0.05); C (-2.03, -7.75, -0.04); C (-0.76, -7.36, -0.02); C (0.65, -7.82, -0.00); C (1.46, -8.88, 0.01); C (2.39, -9.75, 0.02)